Conformers of CC(C)c1cccc(OCCN)c1, calculated (isolated molecules, atoms numbered as in the SMILES, hydrogens last, from a machine-learned potential, ±0.4 kJ/mol)

{"conformer": "1", "shape": "C1-C2-C4-C5 -62°; C7-C8-O9-C10 -1°; C8-O9-C10-C11 179°; O9-C10-C11-N12 -65°; C10-C11-N12-H28 62°", "relative_energy_kj_per_mol": 0.0}
{"conformer": "2", "shape": "C1-C2-C4-C5 -118°; C7-C8-O9-C10 178°; C8-O9-C10-C11 -177°; O9-C10-C11-N12 62°; C10-C11-N12-H28 62°", "relative_energy_kj_per_mol": 0.4}
{"conformer": "3", "shape": "C1-C2-C4-C5 62°; C7-C8-O9-C10 -1°; C8-O9-C10-C11 -178°; O9-C10-C11-N12 62°; C10-C11-N12-H28 62°", "relative_energy_kj_per_mol": 0.5}
{"conformer": "4", "shape": "C1-C2-C4-C5 118°; C7-C8-O9-C10 2°; C8-O9-C10-C11 177°; O9-C10-C11-N12 -62°; C10-C11-N12-H28 -62°", "relative_energy_kj_per_mol": 0.7}
{"conformer": "5", "shape": "C1-C2-C4-C5 -55°; C7-C8-O9-C10 -178°; C8-O9-C10-C11 177°; O9-C10-C11-N12 -61°; C10-C11-N12-H28 -62°", "relative_energy_kj_per_mol": 1.4}